Enthalpies of isomers (computed, isolated molecules, 298.15 K, ±0.2 kcal/mol)

C10H17NO:

isomer	enthalpy above the lowest of these (kcal/mol)
C=CCC/C(=N/CC1CC1)OC	4.7
C=CCC/C(=N\CC1CC1)OC	0.0

C2H10N2Si:

isomer	enthalpy above the lowest of these (kcal/mol)
NC(N)C[SiH3]	23.5
NCC[SiH2]N	0.0

C13H9F3O:

isomer	enthalpy above the lowest of these (kcal/mol)
FC(F)(F)c1ccc(/C=C\c2ccco2)cc1	4.0
FC(F)(F)c1ccc(/C=C/c2ccco2)cc1	0.0

C10H10OS:

isomer	enthalpy above the lowest of these (kcal/mol)
O=C(/C=C\c1ccccc1)CS	4.0
O=C(/C=C/c1ccccc1)CS	0.0

C10H17NO2:

isomer	enthalpy above the lowest of these (kcal/mol)
C=C[C@H](N/C=C\C(C)(C)C)C(=O)O	1.7
C=C[C@H](N/C=C/C(C)(C)C)C(=O)O	0.0

C15H18N8O:

isomer	enthalpy above the lowest of these (kcal/mol)
c1nnc2cc(OC[C@H](N[C@H]3CCNC3)n3nccn3)ccc2n1	0.8
c1nnc2cc(OC[C@H](N[C@@H]3CCNC3)n3nccn3)ccc2n1	0.0